# Reaction enthalpies from bond strengths, computed (isolated molecules, 298.15 K, bond dissociation enthalpies in kJ/mol, ±2 kJ/mol)

Cc1ccc(C(C)F)cc1 + water (O) -> methanol (CO) + Cc1ccc(CF)cc1
Broken: C-C in Cc1ccc(C(C)F)cc1 335.3, O-H in water (O) 496.4
Formed: C-O in methanol (CO) 384.1, C-H in Cc1ccc(CF)cc1 364.0
ΔH = 831.7 - 748.1 = 83.6 kJ/mol